**Effects of one substituent (calculated, isolated molecules, 298.15 K, from a machine-learned potential, ±0.02 eV)**

Bond dissociation enthalpy

substituent: molecule; product; bond dissociation enthalpy (eV)
- tert-butyl: CC(C)(C)c1cc2ccc(S(C)(=O)=O)cc2o1; CC(C)(C)c1cc2[c]cc(S(C)(=O)=O)cc2o1 + [H]; 4.934
- isopropyl: CC(C)c1cc2ccc(S(C)(=O)=O)cc2o1; CC(C)c1cc2[c]cc(S(C)(=O)=O)cc2o1 + [H]; 4.936
- dimethylamino: CN(C)c1cc2ccc(S(C)(=O)=O)cc2o1; CN(C)c1cc2[c]cc(S(C)(=O)=O)cc2o1 + [H]; 4.936
- chloro: CS(=O)(=O)c1ccc2cc(Cl)oc2c1; CS(=O)(=O)c1c[c]c2cc(Cl)oc2c1 + [H]; 4.952
- formyl: CS(=O)(=O)c1ccc2cc(C=O)oc2c1; CS(=O)(=O)c1c[c]c2cc(C=O)oc2c1 + [H]; 4.956

substituent: molecule; product; bond dissociation enthalpy (eV)
- phenyl: Fc1cccc(-c2ccccc2)n1; Fc1cc[c]c(-c2ccccc2)n1 + [H]; 4.911
- cyano: N#Cc1cccc(F)n1; N#Cc1[c]ccc(F)n1 + [H]; 5.036
- formyl: O=Cc1cccc(F)n1; O=Cc1[c]ccc(F)n1 + [H]; 5.056
- fluoro: Fc1cccc(F)n1; Fc1[c]ccc(F)n1 + [H]; 5.059
- carboxy: O=C(O)c1cccc(F)n1; O=C(O)c1[c]ccc(F)n1 + [H]; 5.083

Deprotonation enthalpy

substituent: molecule; product; deprotonation enthalpy (eV)
- methylsulfonyl: CS(=O)(=O)C1CCN(O)C(=O)C1; CS(=O)(=O)C1[CH-]C(=O)N(O)CC1; 15.044
- acetamido: CC(=O)NC1CCN(O)C(=O)C1; CC(=O)NC1[CH-]C(=O)N(O)CC1; 15.415
- aminomethyl: NCC1CCN(O)C(=O)C1; NCC1[CH-]C(=O)N(O)CC1; 15.720
- vinyl: C=CC1CCN(O)C(=O)C1; C=CC1[CH-]C(=O)N(O)CC1; 15.726
- ethyl: CCC1CCN(O)C(=O)C1; CCC1[CH-]C(=O)N(O)CC1; 15.825